Isomers (computed, gas phase, 298.15 K)

**C6H11BN2O2 (±0.5 kcal/mol)**

isomer: relative enthalpy (kcal/mol)
CCc1nccn1CB(O)O: 0.0
CN(/C=C/B(O)O)CCC#N: 20.2
CN(/C=C/CC#N)CB(O)O: 27.2

**C3H2F2N4OS (±0.5 kcal/mol)**

NC(=O)C(F)(F)c1nnns1: 0.0
O=C(S)c1nnn(C(F)F)n1: 10.7

**C5H6BrN (±0.17 kcal/mol)**

C=C/C=C/C=N/Br: 0.0
C=C/C=C/C=N\Br: 0.7
C=C/C=C\C=N\Br: 1.9
C=C/C=C\C=N/Br: 2.8

**C13H21F3N2 (±0.3 kcal/mol)**

C[C@@]12NCCC[C@@H]1[C@H]1CCCC[C@@]1(C(F)(F)F)N2: 0.0
C[C@@]12NCCC[C@@H]1[C@@H]1CCCC[C@]1(C(F)(F)F)N2: 2.4
C[C@@]12NCCC[C@@H]1[C@H]1CCCC[C@]1(C(F)(F)F)N2: 6.0
C[C@@]12NCCC[C@@H]1[C@@H]1CCCC[C@@]1(C(F)(F)F)N2: 10.2